## Bond dissociation enthalpy by substituent (computed, gas phase, 298.15 K, ±0.02 eV)

substituent: molecule, product, bond dissociation enthalpy (eV)
- allyl: C=CCCCCCC, C=CC[CH]CCCC + [H], 4.306
- methylsulfonyl: CCCCCS(C)(=O)=O, CCCC[CH]S(C)(=O)=O + [H], 4.370
- tert-butyl: CCCCCC(C)(C)C, CCCC[CH]C(C)(C)C + [H], 4.309
- carboxy: CCCCCC(=O)O, CCCC[CH]C(=O)O + [H], 4.095
- benzyl: CCCCCCc1ccccc1, CCCC[CH]Cc1ccccc1 + [H], 4.302
- cyclopropyl: CCCCCC1CC1, CCCC[CH]C1CC1 + [H], 4.213
- fluoro: CCCCCF, CCCC[CH]F + [H], 4.318
- dimethylphosphoryl: CCCCCP(C)(C)=O, CCCC[CH]P(C)(C)=O + [H], 4.269
- amino: CCCCCN, CCCC[CH]N + [H], 3.990
- isopropyl: CCCCCC(C)C, CCCC[CH]C(C)C + [H], 4.311
- hydroxy: CCCCCO, CCCC[CH]O + [H], 4.113
- methylthio: CCCCCSC, CCCC[CH]SC + [H], 4.016

- H: CCC(C)OS(C)(=O)=O, CC[CH]OS(C)(=O)=O + [CH3], 4.001
- dimethylamino: CC(CCN(C)C)OS(C)(=O)=O, [CH3] + CN(C)CC[CH]OS(C)(=O)=O, 4.023
- cyclopropyl: CC(CCC1CC1)OS(C)(=O)=O, [CH3] + CS(=O)(=O)O[CH]CCC1CC1, 3.993
- hydroxy: CC(CCO)OS(C)(=O)=O, [CH3] + CS(=O)(=O)O[CH]CCO, 4.026
- carbamoyl: CC(CCC(N)=O)OS(C)(=O)=O, [CH3] + CS(=O)(=O)O[CH]CCC(N)=O, 4.025
- benzyl: CC(CCCc1ccccc1)OS(C)(=O)=O, [CH3] + CS(=O)(=O)O[CH]CCCc1ccccc1, 3.984
- nitro: CC(CC[N+](=O)[O-])OS(C)(=O)=O, [CH3] + CS(=O)(=O)O[CH]CC[N+](=O)[O-], 3.933
- mercapto: CC(CCS)OS(C)(=O)=O, [CH3] + CS(=O)(=O)O[CH]CCS, 4.017

- isopropyl: CC(C)c1cccc(CCCO)c1, CC(C)c1cc[c]c(CCCO)c1 + [H], 4.884
- silyl: OCCCc1cccc([SiH3])c1, OCCCc1[c]ccc([SiH3])c1 + [H], 4.866
- mercapto: OCCCc1cccc(S)c1, OCCCc1[c]ccc(S)c1 + [H], 4.905
- aminomethyl: NCc1cccc(CCCO)c1, NCc1cc[c]c(CCCO)c1 + [H], 4.884
- vinyl: C=Cc1cccc(CCCO)c1, C=Cc1cc[c]c(CCCO)c1 + [H], 4.887
- fluoro: OCCCc1cccc(F)c1, OCCCc1[c]ccc(F)c1 + [H], 4.933
- trifluoromethyl: OCCCc1cccc(C(F)(F)F)c1, OCCCc1[c]ccc(C(F)(F)F)c1 + [H], 4.890
- acetoxy: CC(=O)Oc1cccc(CCCO)c1, CC(=O)Oc1cc[c]c(CCCO)c1 + [H], 4.909
- methoxy: COc1cccc(CCCO)c1, COc1cc[c]c(CCCO)c1 + [H], 4.918
- H: OCCCc1ccccc1, OCCCc1[c]cccc1 + [H], 4.863
- formyl: O=Cc1cccc(CCCO)c1, O=Cc1cc[c]c(CCCO)c1 + [H], 4.881
- 2-furyl: OCCCc1cccc(-c2ccco2)c1, OCCCc1[c]ccc(-c2ccco2)c1 + [H], 4.892